Conformers (computed, isolated molecules, atoms numbered as in the SMILES, hydrogens last, from a machine-learned potential, ±0.1 kcal/mol)

**C1CC[C@@H]2[C@@H](C1)CC[C@H]1CNCC[C@@H]12**

conformer: shape; energy above the lowest (kcal/mol)
1: differs in other angles; 0.00
2: differs in other angles; 0.95
3: differs in other angles; 0.99
4: differs in other angles; 2.27
5: differs in other angles; 2.70

**C1CC[C@@H]2[C@H](C1)CC[C@@H]1CNCC[C@@H]12**

conformer: shape | energy above the lowest (kcal/mol)
1: C14 on C4 axial; C7 on C5 equatorial; C3 on C4 equatorial; C6 on C5 axial; C10 on C9 equatorial; C13 on C14 axial; C8 on C9 axial; C4 on C14 equatorial | 0.00
2: differs in other angles | 3.69
3: differs in other angles | 4.84
4: differs in other angles | 5.66
5: differs in other angles | 6.80

**O=C(O)c1cccnc1-c1ccncc1**

1: O1-C2-O3-H16 -3°; O1-C2-C4-C5 -37°; N8-C9-C10-C11 134° | 0.00
2: O1-C2-O3-H16 2°; O1-C2-C4-C5 -145°; N8-C9-C10-C11 44° | 0.40
3: O1-C2-O3-H16 -177°; O1-C2-C4-C5 -37°; N8-C9-C10-C11 137° | 3.13
4: O1-C2-O3-H16 176°; O1-C2-C4-C5 123°; N8-C9-C10-C11 140° | 5.53

**CC(=O)OC[C@@H](O)[C@H](O)S(C)(=O)=O**

1: C1-C2-O4-C5 180°; C2-O4-C5-C6 72°; O4-C5-C6-O7 -90°; C5-C6-O7-H20 41°; C5-C6-C8-O9 -79°; hydrogen bond O7-H···O3 1.87 Å; hydrogen bond O9-H···O13 2.27 Å | 0.00
2: C1-C2-O4-C5 -173°; C2-O4-C5-C6 -72°; O4-C5-C6-O7 96°; C5-C6-O7-H20 -43°; C5-C6-C8-O9 59°; hydrogen bond O7-H···O3 1.85 Å; hydrogen bond O9-H···O12 2.16 Å | 0.26
3: C1-C2-O4-C5 179°; C2-O4-C5-C6 77°; O4-C5-C6-O7 -84°; C5-C6-O7-H20 22°; C5-C6-C8-O9 -98°; hydrogen bond O7-H···O3 1.84 Å; hydrogen bond O9-H···O7 2.03 Å | 0.60
4: C1-C2-O4-C5 -177°; C2-O4-C5-C6 -90°; O4-C5-C6-O7 57°; C5-C6-O7-H20 32°; C5-C6-C8-O9 -65°; hydrogen bond O7-H···O3 2.09 Å | 0.67
5: C1-C2-O4-C5 172°; C2-O4-C5-C6 77°; O4-C5-C6-O7 -82°; C5-C6-O7-H20 30°; C5-C6-C8-O9 -165°; hydrogen bond O7-H···O3 1.81 Å; hydrogen bond O9-H···O7 1.98 Å | 0.99